## Isomers (calculated, gas phase, 298.15 K, ±1 kJ/mol)

### C12H18F2N4

| isomer | ΔH relative to the lowest isomer listed (kJ/mol) |
| --- | --- |
| FC(F)[C@@H]1CCC[C@@H]1NNCNc1ccccn1 | 0 |
| FC(F)[C@@H]1CCC[C@H]1NNCNc1ccccn1 | 3 |

### C8H7Br

| isomer | ΔH relative to the lowest isomer listed (kJ/mol) |
| --- | --- |
| Br[C@@H]1C=CC2=CC=C[C@@H]21 | 0 |
| Br[C@@H]1C=CC2=CC=C[C@H]21 | 0 |